**Calculated reaction enthalpies from bond strengths (isolated molecules, 298.15 K, bond dissociation enthalpies in kJ/mol, ±2 kJ/mol)**

CN=CCS(C)(=O)=O + chloromethane (CCl) → methane (C) + CN=CCS(=O)(=O)CCl: ΔH 6.0 kJ/mol
  broken: H-C in CN=CCS(C)(=O)=O 437.0, C-Cl in chloromethane (CCl) 349.7
  formed: H-C in methane (C) 438.0, C-Cl in CN=CCS(=O)(=O)CCl 342.7